**Effects of one substituent, computed (isolated molecules, 298.15 K, ±0.5 kcal/mol)**

**Bond dissociation enthalpy**

substituent	molecule	product	bond dissociation enthalpy (kcal/mol)
bromo	Cc1cccc(Br)c1	Cc1[c]ccc(Br)c1 + [H]	113.1
tert-butyl	Cc1cccc(C(C)(C)C)c1	Cc1[c]ccc(C(C)(C)C)c1 + [H]	112.8
acetoxy	CC(=O)Oc1cccc(C)c1	CC(=O)Oc1cc[c]c(C)c1 + [H]	113.2
fluoro	Cc1cccc(F)c1	Cc1[c]ccc(F)c1 + [H]	113.5
chloro	Cc1cccc(Cl)c1	Cc1[c]ccc(Cl)c1 + [H]	113.3
methoxycarbonyl	COC(=O)c1cccc(C)c1	COC(=O)c1cc[c]c(C)c1 + [H]	112.6
carboxy	Cc1cccc(C(=O)O)c1	Cc1[c]ccc(C(=O)O)c1 + [H]	112.7
methylsulfonyl	Cc1cccc(S(C)(=O)=O)c1	Cc1[c]ccc(S(C)(=O)=O)c1 + [H]	112.8
methyl	Cc1cccc(C)c1	Cc1[c]ccc(C)c1 + [H]	112.8
mercapto	Cc1cccc(S)c1	Cc1[c]ccc(S)c1 + [H]	113.3
cyano	Cc1cccc(C#N)c1	Cc1[c]ccc(C#N)c1 + [H]	112.9
hydroxymethyl	Cc1cccc(CO)c1	Cc1[c]ccc(CO)c1 + [H]	112.6
amino	Cc1cccc(N)c1	Cc1[c]ccc(N)c1 + [H]	113.5
ethynyl	C#Cc1cccc(C)c1	C#Cc1cc[c]c(C)c1 + [H]	112.8
nitro	Cc1cccc([N+](=O)[O-])c1	Cc1[c]ccc([N+](=O)[O-])c1 + [H]	113.2
isopropyl	Cc1cccc(C(C)C)c1	Cc1[c]ccc(C(C)C)c1 + [H]	112.7
aminomethyl	Cc1cccc(CN)c1	Cc1[c]ccc(CN)c1 + [H]	112.6
acetamido	CC(=O)Nc1cccc(C)c1	CC(=O)Nc1cc[c]c(C)c1 + [H]	113.3
vinyl	C=Cc1cccc(C)c1	C=Cc1cc[c]c(C)c1 + [H]	112.8
cyclopropyl	Cc1cccc(C2CC2)c1	Cc1[c]ccc(C2CC2)c1 + [H]	112.9
hydroxy	Cc1cccc(O)c1	Cc1[c]ccc(O)c1 + [H]	113.5
acetyl	CC(=O)c1cccc(C)c1	CC(=O)c1cc[c]c(C)c1 + [H]	112.7
trifluoromethyl	Cc1cccc(C(F)(F)F)c1	Cc1[c]ccc(C(F)(F)F)c1 + [H]	112.8
methoxy	COc1cccc(C)c1	COc1cc[c]c(C)c1 + [H]	113.5
formyl	Cc1cccc(C=O)c1	Cc1[c]ccc(C=O)c1 + [H]	112.7
H	toluene (Cc1ccccc1)	Cc1[c]cccc1 + [H]	112.4
carbamoyl	Cc1cccc(C(N)=O)c1	Cc1[c]ccc(C(N)=O)c1 + [H]	112.7
dimethylamino	Cc1cccc(N(C)C)c1	Cc1[c]ccc(N(C)C)c1 + [H]	113.6
phenyl	Cc1cccc(-c2ccccc2)c1	Cc1[c]ccc(-c2ccccc2)c1 + [H]	112.8
ethyl	CCc1cccc(C)c1	CCc1cc[c]c(C)c1 + [H]	112.8
benzyl	Cc1cccc(Cc2ccccc2)c1	Cc1[c]ccc(Cc2ccccc2)c1 + [H]	112.8
methylthio	CSc1cccc(C)c1	CSc1cc[c]c(C)c1 + [H]	112.9

**Deprotonation enthalpy**

substituent	molecule	product	deprotonation enthalpy (kcal/mol)
bromo	Brc1cc(C2CC2)[nH]n1	Brc1cc(C2CC2)[n-]n1	342.6
ethynyl	C#Cc1cc(C2CC2)[nH]n1	C#Cc1cc(C2CC2)[n-]n1	345.0
acetyl	CC(=O)c1cc(C2CC2)[nH]n1	CC(=O)c1cc(C2CC2)[n-]n1	340.2
methylthio	CSc1cc(C2CC2)[nH]n1	CSc1cc(C2CC2)[n-]n1	347.0
chloro	Clc1cc(C2CC2)[nH]n1	Clc1cc(C2CC2)[n-]n1	344.3
mercapto	Sc1cc(C2CC2)[nH]n1	Sc1cc(C2CC2)[n-]n1	345.7
phenyl	c1ccc(-c2cc(C3CC3)[nH]n2)cc1	c1ccc(-c2cc(C3CC3)[n-]n2)cc1	346.3
methyl	Cc1cc(C2CC2)[nH]n1	Cc1cc(C2CC2)[n-]n1	355.4
H	c1cc(C2CC2)[nH]n1	c1cc(C2CC2)[n-]n1	353.4
vinyl	C=Cc1cc(C2CC2)[nH]n1	C=Cc1cc(C2CC2)[n-]n1	348.8
acetamido	CC(=O)Nc1cc(C2CC2)[nH]n1	CC(=O)Nc1cc(C2CC2)[n-]n1	345.4
carbamoyl	NC(=O)c1cc(C2CC2)[nH]n1	NC(=O)c1cc(C2CC2)[n-]n1	341.3
benzyl	c1ccc(Cc2cc(C3CC3)[nH]n2)cc1	c1ccc(Cc2cc(C3CC3)[n-]n2)cc1	349.3
dimethylamino	CN(C)c1cc(C2CC2)[nH]n1	CN(C)c1cc(C2CC2)[n-]n1	353.5
methoxycarbonyl	COC(=O)c1cc(C2CC2)[nH]n1	COC(=O)c1cc(C2CC2)[n-]n1	341.8
formyl	O=Cc1cc(C2CC2)[nH]n1	O=Cc1cc(C2CC2)[n-]n1	339.0
amino	Nc1cc(C2CC2)[nH]n1	Nc1cc(C2CC2)[n-]n1	354.3
cyano	N#Cc1cc(C2CC2)[nH]n1	N#Cc1cc(C2CC2)[n-]n1	335.8
ethyl	CCc1cc(C2CC2)[nH]n1	CCc1cc(C2CC2)[n-]n1	353.1
nitro	O=[N+]([O-])c1cc(C2CC2)[nH]n1	O=[N+]([O-])c1cc(C2CC2)[n-]n1	332.5
hydroxy	Oc1cc(C2CC2)[nH]n1	Oc1cc(C2CC2)[n-]n1	351.0
cyclopropyl	c1c(C2CC2)n[nH]c1C1CC1	c1c(C2CC2)n[n-]c1C1CC1	352.6
aminomethyl	NCc1cc(C2CC2)[nH]n1	NCc1cc(C2CC2)[n-]n1	350.1
hydroxymethyl	OCc1cc(C2CC2)[nH]n1	OCc1cc(C2CC2)[n-]n1	345.8
methoxy	COc1cc(C2CC2)[nH]n1	COc1cc(C2CC2)[n-]n1	352.4
acetoxy	CC(=O)Oc1cc(C2CC2)[nH]n1	CC(=O)Oc1cc(C2CC2)[n-]n1	342.8
isopropyl	CC(C)c1cc(C2CC2)[nH]n1	CC(C)c1cc(C2CC2)[n-]n1	352.6
methylsulfonyl	CS(=O)(=O)c1cc(C2CC2)[nH]n1	CS(=O)(=O)c1cc(C2CC2)[n-]n1	334.2
fluoro	Fc1cc(C2CC2)[nH]n1	Fc1cc(C2CC2)[n-]n1	347.0
trifluoromethyl	FC(F)(F)c1cc(C2CC2)[nH]n1	FC(F)(F)c1cc(C2CC2)[n-]n1	339.8
carboxy	O=C(O)c1cc(C2CC2)[nH]n1	O=C(O)c1cc(C2CC2)[n-]n1	334.4
tert-butyl	CC(C)(C)c1cc(C2CC2)[nH]n1	CC(C)(C)c1cc(C2CC2)[n-]n1	351.4

**Proton affinity**

substituent	molecule	product	proton affinity (kcal/mol)
phenyl	CN(C)c1ncccc1-c1ccccc1	CN(C)c1[nH+]cccc1-c1ccccc1	233.9
methylthio	CSc1cccnc1N(C)C	CSc1ccc[nH+]c1N(C)C	229.6
carbamoyl	CN(C)c1ncccc1C(N)=O	CN(C)c1[nH+]cccc1C(N)=O	228.0
difluoromethyl	CN(C)c1ncccc1C(F)F	CN(C)c1[nH+]cccc1C(F)F	225.1
methylsulfonyl	CN(C)c1ncccc1S(C)(=O)=O	CN(C)c1[nH+]cccc1S(C)(=O)=O	220.1
vinyl	C=Cc1cccnc1N(C)C	C=Cc1ccc[nH+]c1N(C)C	231.5
H	2-dimethylaminopyridine (CN(C)c1ccccn1)	CN(C)c1cccc[nH+]1	232.9
tert-butyl	CN(C)c1ncccc1C(C)(C)C	CN(C)c1[nH+]cccc1C(C)(C)C	229.2
amino	CN(C)c1ncccc1N	CN(C)c1[nH+]cccc1N	231.9
isopropyl	CC(C)c1cccnc1N(C)C	CC(C)c1ccc[nH+]c1N(C)C	233.1
aminomethyl	CN(C)c1ncccc1CN	CN(C)c1[nH+]cccc1CN	233.5
methoxycarbonyl	COC(=O)c1cccnc1N(C)C	COC(=O)c1ccc[nH+]c1N(C)C	230.4
nitro	CN(C)c1ncccc1[N+](=O)[O-]	CN(C)c1[nH+]cccc1[N+](=O)[O-]	219.7